Reaction enthalpies from bond strengths (calculated, isolated molecules, 298.15 K, bond dissociation enthalpies in kcal/mol, from a machine-learned potential, ±0.5 kcal/mol)

ON=Cc1ccnnn1 + S (hydrogen sulfide) -> Sc1ccnnn1 + C=NO
Broken: C-C in ON=Cc1ccnnn1 107.7, S-H in S (hydrogen sulfide) 90.9
Formed: C-S in Sc1ccnnn1 85.3, C-H in C=NO 105.3
ΔH = 198.6 - 190.6 = 8.0 kcal/mol

N=C(CCl)CC1CC1 + F (hydrogen fluoride) -> FCCl + N=CCC1CC1
Broken: C-C in N=C(CCl)CC1CC1 90.5, F-H in F (hydrogen fluoride) 136.3
Formed: C-F in FCCl 109.7, C-H in N=CCC1CC1 99.6
ΔH = 226.8 - 209.3 = 17.5 kcal/mol